**Reaction energies, computed (gas phase, 298.15 K, machine-learned potential, ±0.8 kcal/mol)**

reaction	type	heat of reaction (kcal/mol)
CC(C)c1cccc(C2CC2)c1C1CC1 + [H][H] -> CCCc1c(C(C)C)cccc1C1CC1	opening of the three-membered ring with hydrogen	-37.2
CC(C)c1cccc(C2CC2)c1C1CC1 + C -> CC + CCc1cccc(C2CC2)c1C1CC1	exchange of groups with methane	3.4
CC(C)c1cccc(C2CC2)c1C1CC1 + ClCl -> CC(C)c1c(Cl)ccc(C2CC2)c1C1CC1 + Cl	chlorination of the aromatic ring	-26.8
CC(C)c1cccc(C2CC2)c1C1CC1 + ClCl -> CC(CCl)c1cccc(C2CC2)c1C1CC1 + Cl	chlorination of a saturated carbon	-29.4
CC(C)c1cccc(C2CC2)c1C1CC1 + ClCl -> CC(C)c1cc(Cl)cc(C2CC2)c1C1CC1 + Cl	chlorination of the aromatic ring	-30.3
CC(C)c1cccc(C2CC2)c1C1CC1 + ClCl -> CC(C)c1cccc(C2(Cl)CC2)c1C1CC1 + Cl	chlorination of a saturated carbon	-29.1
CC(C)c1cccc(C2CC2)c1C1CC1 + O[N+](=O)[O-] -> CC(C)c1cc([N+](=O)[O-])cc(C2CC2)c1C1CC1 + O	nitration of the aromatic ring with nitric acid	-32.2
CC(C)c1cccc(C2CC2)c1C1CC1 + C -> CCC + Cc1cccc(C2CC2)c1C1CC1	exchange of groups with methane	2.7
CC(C)c1cccc(O)c1N(C)C + O[N+](=O)[O-] -> CC(C)c1c([N+](=O)[O-])ccc(O)c1N(C)C + O	nitration of the aromatic ring with nitric acid	-25.4
CC(C)c1cccc(O)c1N(C)C + ClCl -> CC(C)c1c(Cl)ccc(O)c1N(C)C + Cl	chlorination of the aromatic ring	-23.1
CC(C)c1cccc(O)c1N(C)C + ClCl -> CC(C)c1cc(Cl)cc(O)c1N(C)C + Cl	chlorination of the aromatic ring	-29.8
CC(C)c1cccc(O)c1N(C)C + O[N+](=O)[O-] -> CC(C)c1cc([N+](=O)[O-])cc(O)c1N(C)C + O	nitration of the aromatic ring with nitric acid	-31.3
CC(C)c1cccc(O)c1N(C)C + C -> CC + CCc1cccc(O)c1N(C)C	exchange of groups with methane	3.7
CC(C)c1cccc(O)c1N(C)C + ClCl -> CC(C)c1cccc(O)c1N(C)CCl + Cl	chlorination of a saturated carbon	-32.9
CC(C)c1cccc(O)c1N(C)C + ClCl -> CN(C)c1c(O)cccc1C(C)(C)Cl + Cl	chlorination of a saturated carbon	-24.9
CC(C)c1cccc(S(C)(=O)=O)c1F + ClCl -> CC(C)c1c(Cl)ccc(S(C)(=O)=O)c1F + Cl	chlorination of the aromatic ring	-27.5
CC(C)c1cccc(S(C)(=O)=O)c1F + O[N+](=O)[O-] -> CC(C)c1ccc([N+](=O)[O-])c(S(C)(=O)=O)c1F + O	nitration of the aromatic ring with nitric acid	-19.9
CC(C)c1cccc(S(C)(=O)=O)c1F + ClCl -> CC(C)c1cccc(S(=O)(=O)CCl)c1F + Cl	chlorination of a saturated carbon	-23.2
CC(C)c1cccc(S(C)(=O)=O)c1F + O[N+](=O)[O-] -> CC(C)c1cc([N+](=O)[O-])cc(S(C)(=O)=O)c1F + O	nitration of the aromatic ring with nitric acid	-28.4
CC(C)c1cccc(S(C)(=O)=O)c1F + C -> CC + CCc1cccc(S(C)(=O)=O)c1F	exchange of groups with methane	3.2
CC(C)c1cccc(S(C)(=O)=O)c1F + ClCl -> CC(CCl)c1cccc(S(C)(=O)=O)c1F + Cl	chlorination of a saturated carbon	-28.7
CC(C)c1cccc(S(C)(=O)=O)c1F + ClCl -> CC(C)c1cc(Cl)cc(S(C)(=O)=O)c1F + Cl	chlorination of the aromatic ring	-28.0
CCc1c(-c2ccccc2)cccc1C(C)C + ClCl -> CC(C)c1cccc(-c2ccccc2)c1C(C)Cl + Cl	chlorination of a saturated carbon	-29.3
CCc1c(-c2ccccc2)cccc1C(C)C + C -> CCC + CCc1c(C)cccc1-c1ccccc1	exchange of groups with methane	2.4
CCc1c(-c2ccccc2)cccc1C(C)C + ClCl -> CCc1c(C(C)C)ccc(Cl)c1-c1ccccc1 + Cl	chlorination of the aromatic ring	-29.3
CCc1c(-c2ccccc2)cccc1C(C)C + O[N+](=O)[O-] -> CCc1c(-c2ccccc2)cc([N+](=O)[O-])cc1C(C)C + O	nitration of the aromatic ring with nitric acid	-31.8
CCc1c(-c2ccccc2)cccc1C(C)C + ClCl -> CCc1c(-c2ccc(Cl)cc2)cccc1C(C)C + Cl	chlorination of the aromatic ring	-29.5
CCc1c(-c2ccccc2)cccc1C(C)C + ClCl -> CCc1c(-c2ccccc2)cccc1C(C)CCl + Cl	chlorination of a saturated carbon	-29.4
CCc1c(-c2ccccc2)cccc1C(C)C + C -> CC + CCc1cccc(-c2ccccc2)c1CC	exchange of groups with methane	2.9
CCc1c(-c2ccccc2)cccc1C(C)C + O[N+](=O)[O-] -> CCc1c(-c2ccc([N+](=O)[O-])cc2)cccc1C(C)C + O	nitration of the aromatic ring with nitric acid	-30.9
CCc1c(C#N)cccc1OC(C)=O + O -> CCc1c(OC(C)=O)cccc1C(N)=O	addition of water to the C≡N bond	-15.7
CCc1c(C#N)cccc1OC(C)=O + O[N+](=O)[O-] -> CCc1c(C#N)ccc([N+](=O)[O-])c1OC(C)=O + O	nitration of the aromatic ring with nitric acid	-24.7
CCc1c(C#N)cccc1OC(C)=O + ClCl -> CCc1c(C#N)ccc(Cl)c1OC(C)=O + Cl	chlorination of the aromatic ring	-28.1
CCc1c(C#N)cccc1OC(C)=O + ClCl -> CC(=O)Oc1cccc(C#N)c1C(C)Cl + Cl	chlorination of a saturated carbon	-27.9
CCc1c(C#N)cccc1OC(C)=O + C -> CC + CCc1c(C#N)cccc1OC=O	exchange of groups with methane	10.7
CCc1c(C#N)cccc1OC(C)=O + ClCl -> CCc1c(OC(C)=O)ccc(Cl)c1C#N + Cl	chlorination of the aromatic ring	-27.0
CCc1c(C#N)cccc1OC(C)=O + O[N+](=O)[O-] -> CCc1c(OC(C)=O)ccc([N+](=O)[O-])c1C#N + O	nitration of the aromatic ring with nitric acid	-23.4
CCc1c(C#N)cccc1OC(C)=O + O -> CC(=O)O + CCc1c(O)cccc1C#N	hydrolysis of the C(=O)-O bond	-1.9
CCc1c(C(=O)OC)cccc1C(F)(F)F + ClCl -> COC(=O)c1cccc(C(F)(F)F)c1C(C)Cl + Cl	chlorination of a saturated carbon	-26.5
CCc1c(C(=O)OC)cccc1C(F)(F)F + C -> CCc1c(C)cccc1C(=O)OC + FC(F)F	exchange of groups with methane	3.3
CCc1c(C(=O)OC)cccc1C(F)(F)F + O -> CCc1c(C(=O)O)cccc1C(F)(F)F + CO	hydrolysis of the C(=O)-O bond	5.1
CCc1c(C(=O)OC)cccc1C(F)(F)F + ClCl -> COC(=O)c1cccc(C(F)(F)F)c1CCCl + Cl	chlorination of a saturated carbon	-28.8
CCc1c(C(=O)OC)cccc1C(F)(F)F + ClCl -> CCc1c(C(=O)OC)ccc(Cl)c1C(F)(F)F + Cl	chlorination of the aromatic ring	-21.5
CCc1c(C(=O)OC)cccc1C(F)(F)F + ClCl -> CCc1c(C(=O)OC)cc(Cl)cc1C(F)(F)F + Cl	chlorination of the aromatic ring	-28.2
CCc1c(C(=O)OC)cccc1C(F)(F)F + O[N+](=O)[O-] -> CCc1c(C(=O)OC)ccc([N+](=O)[O-])c1C(F)(F)F + O	nitration of the aromatic ring with nitric acid	-19.2
CCc1c(C(=O)OC)cccc1C(F)(F)F + C -> CC + COC(=O)c1cccc(C(F)(F)F)c1C	exchange of groups with methane	2.4
CCc1c(C)cccc1C + O[N+](=O)[O-] -> CCc1c(C)cc([N+](=O)[O-])cc1C + O	nitration of the aromatic ring with nitric acid	-31.9
CCc1c(C)cccc1C + ClCl -> Cc1cccc(C)c1CCCl + Cl	chlorination of a saturated carbon	-29.2
CCc1c(C)cccc1C + ClCl -> CCc1c(C)ccc(Cl)c1C + Cl	chlorination of the aromatic ring	-29.2
CCc1c(C)cccc1C + ClCl -> CCc1c(C)cccc1CCl + Cl	chlorination of a saturated carbon	-27.7
CCc1c(C)cccc1C + O[N+](=O)[O-] -> CCc1c(C)ccc([N+](=O)[O-])c1C + O	nitration of the aromatic ring with nitric acid	-28.3
CCc1c(C)cccc1C + ClCl -> CCc1c(C)cc(Cl)cc1C + Cl	chlorination of the aromatic ring	-30.0
CCc1c(C)cccc1C#N + O[N+](=O)[O-] -> CCc1c(C)cc([N+](=O)[O-])cc1C#N + O	nitration of the aromatic ring with nitric acid	-28.9
CCc1c(C)cccc1C#N + O[N+](=O)[O-] -> CCc1c(C)ccc([N+](=O)[O-])c1C#N + O	nitration of the aromatic ring with nitric acid	-24.2
CCc1c(C)cccc1C#N + O -> CCc1c(C)cccc1C(N)=O	addition of water to the C≡N bond	-14.7
CCc1c(C)cccc1C#N + ClCl -> Cc1cccc(C#N)c1C(C)Cl + Cl	chlorination of a saturated carbon	-26.5
CCc1c(C)cccc1C#N + ClCl -> CCc1c(C)ccc(Cl)c1C#N + Cl	chlorination of the aromatic ring	-27.5
CCc1c(C)cccc1C#N + ClCl -> Cc1cccc(C#N)c1CCCl + Cl	chlorination of a saturated carbon	-28.4
CCc1c(C)cccc1C#N + C -> C#N + CCc1c(C)cccc1C	exchange of groups with methane	11.2
CCc1c(C)cccc1C#N + ClCl -> CCc1c(C)cc(Cl)cc1C#N + Cl	chlorination of the aromatic ring	-28.5